# Bonds broken and formed, calculated (isolated molecules, 298.15 K, bond dissociation enthalpies in kJ/mol, machine-learned potential, ±2 kJ/mol)

CC(CCC(=O)O)C(N)=O + chlorine (ClCl) → O=C(O)CCl + CC(CCl)C(N)=O
Broken: C-C in CC(CCC(=O)O)C(N)=O 372, Cl-Cl in chlorine (ClCl) 242
Formed: C-Cl in O=C(O)CCl 317, C-Cl in CC(CCl)C(N)=O 359
ΔH = 614 - 676 = -62 kJ/mol